**Tautomeric equilibria (computed, gas phase, 298.15 K, from a machine-learned potential, ±0.5 kcal/mol)**

tautomer A: tautomer B; ΔH (A to B) (kcal/mol); ΔG (A to B) (kcal/mol); B at equilibrium (%)
C=C(O)c1cccnc1P(C)(C)=O: CC(=O)c1cccnc1P(C)(C)=O; -7.0; -8.1; >99
C=C(O)c1cccnc1[N+](=O)[O-]: CC(=O)c1cccnc1[N+](=O)[O-]; -10.6; -11.0; >99
C=C(O)c1ncccc1C(F)(F)F: CC(=O)c1ncccc1C(F)(F)F; -9.0; -10.0; >99
C=C(O)c1ncccc1F: CC(=O)c1ncccc1F; -5.4; -6.3; >99
C=C(O)c1ncccc1P(C)C: CC(=O)c1ncccc1P(C)C; -10.3; -11.0; >99
CC(C)(C)c1ncccc1C(=N)O: CC(C)(C)c1ncccc1C(N)=O; -12.3; -12.7; >99
CC(C)(C)C1=NC=CCC1=S: CC(C)(C)c1ncccc1S; -26.5; -26.5; >99
CC(C)=C1C=CC=CN1: CC(C)c1ccccn1; -22.6; -21.5; >99